Calculated reaction enthalpies from bond strengths (isolated molecules, 298.15 K, bond dissociation enthalpies in kJ/mol, machine-learned potential, ±2 kJ/mol)

NC=CC=CCCl + chloromethane, CCl → methane, C + NC=CC=CC(Cl)Cl; broken H-C in NC=CC=CCCl 325.9, C-Cl in chloromethane, CCl 349.7; formed H-C in methane, C 438.0, C-Cl in NC=CC=CC(Cl)Cl 250.7; ΔH 675.6 - 688.7 = -13.1 kJ/mol